Calculated acidities (isolated molecules, 298.15 K, machine-learned potential, ±0.4 kcal/mol):

**C=CCNCC(F)(F)F**

{"ion_formed": "C=CC[N-]CC(F)(F)F", "atom": "N", "deprotonation_enthalpy_kcal_per_mol": 375.9}

**C=CCNCC=O**

{"ion_formed": "C=CCN[CH-]C=O", "atom": "C", "deprotonation_enthalpy_kcal_per_mol": 360.3}
{"ion_formed": "C=CC[N-]CC=O", "atom": "N", "deprotonation_enthalpy_kcal_per_mol": 376.2}

**C=CCNCCC**

{"ion_formed": "C=CC[N-]CCC", "atom": "N", "deprotonation_enthalpy_kcal_per_mol": 386.7}